# Reaction thermochemistry (calculated, gas phase, 298.15 K, from a machine-learned potential, ±3 kJ/mol)

{"reaction": "CC(=O)NCN(C)C=CC(N)=O + ClCl (chlorine) → CC(=O)NC(Cl)N(C)C=CC(N)=O + Cl (hydrogen chloride)", "heat_of_reaction_kj_per_mol": -122.4}
{"reaction": "CC(=O)NCN(C)C=CC(N)=O + Cl (hydrogen chloride) → CC(=O)NCN(C)C(Cl)CC(N)=O", "heat_of_reaction_kj_per_mol": -36.2}
{"reaction": "CC(=O)NCN(C)C=CC(N)=O + O (water) → CC(=O)NCN(C)CC(O)C(N)=O", "heat_of_reaction_kj_per_mol": -22.2}
{"reaction": "CC(=O)NCN(C)C=CC(N)=O + Br (hydrogen bromide) → CC(=O)NCN(C)CC(Br)C(N)=O", "heat_of_reaction_kj_per_mol": -29.6}
{"reaction": "CC(=O)NCN(C)C=CC(N)=O + O (water) → CC(=O)NCN(C)C(O)CC(N)=O", "heat_of_reaction_kj_per_mol": -23.7}
{"reaction": "CC(=O)NCN(C)C=CC(N)=O + BrBr (bromine) → CC(=O)NCN(C)C(Br)C(Br)C(N)=O", "heat_of_reaction_kj_per_mol": -89.8}
{"reaction": "CC(=O)NCN(C)C=CC(N)=O + O (water) → CC(=O)NCN(C)C=CC(=O)O + N (ammonia)", "heat_of_reaction_kj_per_mol": -1.1}
{"reaction": "CC(=O)NCN(C)C=CC(N)=O + Cl (hydrogen chloride) → CC(=O)NCN(C)CC(Cl)C(N)=O", "heat_of_reaction_kj_per_mol": -12.5}